Reaction thermochemistry, calculated (isolated molecules, 298.15 K, from a machine-learned potential, ±0.03 eV):

reaction	reaction enthalpy (eV)	Gibbs energy of reaction (eV)	log10 K
OCc1cc(Br)ccn1 + chlorine (ClCl) → OCc1nccc(Br)c1Cl + hydrogen chloride (Cl)	-1.174	-1.137	19.2
OCc1cc(Br)ccn1 + nitric acid (O[N+](=O)[O-]) → O=[N+]([O-])c1cc(Br)cc(CO)n1 + water (O)	-1.162	-1.108	18.7
OCc1cc(Br)ccn1 → O=Cc1cc(Br)ccn1 + hydrogen ([H][H])	0.779	0.406	-6.9
OCc1cc(Br)ccn1 + chlorine (ClCl) → OC(Cl)c1cc(Br)ccn1 + hydrogen chloride (Cl)	-1.432	-1.391	23.5
OCc1cc(Br)ccn1 + chlorine (ClCl) → OCc1cc(Br)cc(Cl)n1 + hydrogen chloride (Cl)	-1.287	-1.268	21.4
OCc1cc(Br)ccn1 + hydrogen chloride (Cl) → OCc1cc(Cl)ccn1 + hydrogen bromide (Br)	0.041	0.040	-0.7
OCc1cc(Br)ccn1 + nitric acid (O[N+](=O)[O-]) → O=[N+]([O-])c1cnc(CO)cc1Br + water (O)	-0.918	-0.863	14.6
OCc1cc(F)ccn1 → O=Cc1cc(F)ccn1 + hydrogen ([H][H])	0.777	0.407	-6.9
OCc1cc(F)ccn1 + nitric acid (O[N+](=O)[O-]) → O=[N+]([O-])c1cnc(CO)cc1F + water (O)	-0.898	-0.846	14.3
OCc1cc(F)ccn1 + chlorine (ClCl) → OCc1cc(F)c(Cl)cn1 + hydrogen chloride (Cl)	-1.099	-1.080	18.3
OCc1cc(F)ccn1 + chlorine (ClCl) → OC(Cl)c1cc(F)ccn1 + hydrogen chloride (Cl)	-1.432	-1.393	23.6
OCc1cc(F)ccn1 + nitric acid (O[N+](=O)[O-]) → O=[N+]([O-])c1c(F)ccnc1CO + water (O)	-0.864	-0.799	13.5
OCc1cc(F)ccn1 + chlorine (ClCl) → OCc1nccc(F)c1Cl + hydrogen chloride (Cl)	-1.136	-1.105	18.7